Deprotonation enthalpies (computed, gas phase, 298.15 K, machine-learned potential, ±3 kJ/mol)

CC(C)c1ccc2ccc(CN)nc2c1:

ion formed: atom | deprotonation enthalpy (kJ/mol)
CC(C)c1ccc2ccc(C[NH-])nc2c1: N | 1609.4

CC(C)c1ccc2ccc(CO)nc2c1:

CC(C)c1ccc2ccc(C[O-])nc2c1: O | 1543.7